Enthalpies of homolysis, computed (isolated molecules, 298.15 K, ±0.5 kcal/mol)

CC(=O)OC1(OCC#N)CNCSC1C=NO

bond	radicals formed	enthalpy of homolysis (kcal/mol)
C-C	[CH2]OC1(OC(C)=O)CNCSC1C=NO + [C]#N	115.8
C-H	CC(=O)OC1(OCC#N)CNCSC1[C]=NO + [H]	104.4
C-H	[CH2]C(=O)OC1(OCC#N)CNCSC1C=NO + [H]	99.1
N-H	CC(=O)OC1(OCC#N)C[N]CSC1C=NO + [H]	97.5
C-H	CC(=O)OC1(OCC#N)[CH]NCSC1C=NO + [H]	95.8
C-C	[CH3] + N#CCOC1(O[C]=O)CNCSC1C=NO	95.1
C-H	CC(=O)OC1(OCC#N)CN[CH]SC1C=NO + [H]	92.7
C-O	CC(=O)O[C]1CNCSC1C=NO + N#CC[O]	91.6
C-H	CC(=O)OC1(O[CH]C#N)CNCSC1C=NO + [H]	89.7
C-O	CC([O])=O + N#CCO[C]1CNCSC1C=NO	88.3
C-C	CC(=O)OC1(OCC#N)[CH]SCNC1 + [CH]=NO	88.3
C-O	C[C]=O + N#CCOC1([O])CNCSC1C=NO	86.8
C-H	CC(=O)OC1(OCC#N)CNCS[C]1C=NO + [H]	86.1
O-H	CC(=O)OC1(OCC#N)CNCSC1C=N[O] + [H]	85.8
C-O	CC(=O)OC1([O])CNCSC1C=NO + [CH2]C#N	69.1
N-O	CC(=O)OC1(OCC#N)CNCSC1C=[N] + [OH]	62.6

COC=CC(=O)OCCN

bond	radicals formed	enthalpy of homolysis (kcal/mol)
C-H	COC=[C]C(=O)OCCN + [H]	113.9
C-H	CO[C]=CC(=O)OCCN + [H]	112.3
C-C	[CH]=COC + NCCO[C]=O	108.8
C-O	C[O] + [CH]=CC(=O)OCCN	105.2
N-H	COC=CC(=O)OCC[NH] + [H]	100.8
C-H	[CH2]OC=CC(=O)OCCN + [H]	99.8
C-O	COC=C[C]=O + NCC[O]	98.3
C-H	COC=CC(=O)O[CH]CN + [H]	97.7
C-O	COC=CC([O])=O + [CH2]CN	90.2
C-H	COC=CC(=O)OC[CH]N + [H]	89.1
C-N	[CH2]COC(=O)C=COC + [NH2]	87.1
C-C	[CH2]OC(=O)C=COC + [CH2]N	82.3
C-O	[CH3] + NCCOC(=O)C=C[O]	66.4

NC(=O)c1nccc(F)n1

bond	radicals formed	enthalpy of homolysis (kcal/mol)
C-F	NC(=O)c1n[c]ccn1 + [F]	125.8
C-H	NC(=O)c1nc[c]c(F)n1 + [H]	116.8
N-H	[NH]C(=O)c1nccc(F)n1 + [H]	116.1
C-H	NC(=O)c1n[c]cc(F)n1 + [H]	108.4
C-N	[NH2] + O=[C]c1nccc(F)n1	102.4
C-C	N[C]=O + Fc1ccn[c]n1	96.6

C#CCON=O

bond	radicals formed	enthalpy of homolysis (kcal/mol)
C-H	[C]#CCON=O + [H]	133.7
C-C	[C]#C + [CH2]ON=O	119.2
C-H	C#C[CH]ON=O + [H]	86.3
C-O	C#C[CH2] + [O]N=O	45.0
N-O	C#CC[O] + [N]=O	41.4

CN(C)c1cc(Br)oc1-c1ccccc1

bond	radicals formed	enthalpy of homolysis (kcal/mol)
C-C	CN(C)c1[c]oc(Br)c1 + [c]1ccccc1	121.5
C-H	CN(C)c1[c]c(Br)oc1-c1ccccc1 + [H]	120.6
C-H	CN(C)c1cc(Br)oc1-c1[c]cccc1 + [H]	113.0
C-H	CN(C)c1cc(Br)oc1-c1cc[c]cc1 + [H]	112.9
C-H	CN(C)c1cc(Br)oc1-c1c[c]ccc1 + [H]	112.5
C-N	C[N]C + Brc1c[c]c(-c2ccccc2)o1	99.3
C-H	[CH2]N(C)c1cc(Br)oc1-c1ccccc1 + [H]	92.3
C-Br	CN(C)c1c[c]oc1-c1ccccc1 + [Br]	85.5
C-N	[CH3] + C[N]c1cc(Br)oc1-c1ccccc1	63.3

NC(=O)C1CCN(C=O)C(=O)C1

bond	radicals formed	enthalpy of homolysis (kcal/mol)
N-H	[NH]C(=O)C1CCN(C=O)C(=O)C1 + [H]	112.4
C-N	[NH2] + O=[C]C1CCN(C=O)C(=O)C1	99.8
C-H	NC(=O)C1[CH]CN(C=O)C(=O)C1 + [H]	99.4
C-N	NC(=O)C1CC[N]C(=O)C1 + [CH]=O	98.6
C-H	NC(=O)C1CCN([C]=O)C(=O)C1 + [H]	97.3
C-H	NC(=O)C1C[CH]N(C=O)C(=O)C1 + [H]	93.3
C-H	NC(=O)C1[CH]C(=O)N(C=O)CC1 + [H]	92.8
C-H	NC(=O)[C]1CCN(C=O)C(=O)C1 + [H]	91.6
C-C	N[C]=O + O=CN1CC[CH]CC1=O	84.7